Computed enthalpies of homolysis of FC(F)C1C=CCCC1c1cccs1 (gas phase, 298.15 K, machine-learned potential, ±0.6 kcal/mol)

bond,radicals formed,enthalpy of homolysis (kcal/mol)
C-F,fluorine atom ([F]) + F[CH]C1C=CCCC1c1cccs1,121.7
C-C,F[CH]F + [CH]1C=CCCC1c1cccs1,80.0
C-C,FC(F)C1[CH]CCC=C1 + [c]1cccs1,107.4
C-H,F[C](F)C1C=CCCC1c1cccs1 + hydrogen atom ([H]),102.1
C-H,FC(F)[C]1C=CCCC1c1cccs1 + hydrogen atom ([H]),84.6
C-H,FC(F)C1[C]=CCCC1c1cccs1 + hydrogen atom ([H]),111.0
C-H,FC(F)C1C=[C]CCC1c1cccs1 + hydrogen atom ([H]),109.9
C-H,FC(F)C1C=C[CH]CC1c1cccs1 + hydrogen atom ([H]),84.5
C-H,FC(F)C1C=CC[CH]C1c1cccs1 + hydrogen atom ([H]),99.3
C-H,FC(F)C1C=CCC[C]1c1cccs1 + hydrogen atom ([H]),84.4
C-H,FC(F)C1C=CCCC1c1[c]ccs1 + hydrogen atom ([H]),115.6
C-H,FC(F)C1C=CCCC1c1c[c]cs1 + hydrogen atom ([H]),115.5
C-H,FC(F)C1C=CCCC1c1cc[c]s1 + hydrogen atom ([H]),117.6